A molecule relaxed and distorted: computed positions (Å); atoms in the order of the SMILES, hydrogens last

C/N=C(/CCOC)OC(F)(F)F

1.362 eV higher:
atom  x (Å)   y (Å)   z (Å)
C1    -0.159  0.158   -3.028
N2    0.006   0.431   -1.554
C3    -0.364  -0.544  -0.737
C4    -0.141  -0.306  0.709
C5    0.370   1.054   0.975
O6    0.503   1.188   2.374
C7    1.000   2.356   2.875
O8    -0.991  -1.649  -1.304
C9    -0.823  -2.860  -0.545
F10   0.423   -3.066  -0.264
F11   -1.322  -3.791  -1.330
F12   -1.440  -2.835  0.667
H13   -0.119  -0.915  -3.331
H14   -1.196  0.470   -3.341
H15   0.547   0.807   -3.649
H16   0.389   -1.005  1.118
H17   -1.193  -0.283  1.091
H18   1.388   1.160   0.579
H19   -0.201  1.890   0.566
H20   1.999   2.427   2.464
H21   0.461   3.154   2.424
H22   1.063   2.352   3.950

Relaxed:
atom  x (Å)   y (Å)   z (Å)
C1    -0.194  0.115   -3.087
N2    -0.010  0.377   -1.669
C3    -0.357  -0.478  -0.821
C4    -0.233  -0.271  0.653
C5    0.410   1.058   0.981
O6    0.465   1.146   2.387
C7    1.029   2.368   2.802
O8    -0.991  -1.658  -1.266
C9    -0.852  -2.817  -0.592
F10   0.425   -3.096  -0.327
F11   -1.343  -3.782  -1.347
F12   -1.509  -2.827  0.567
H13   -0.042  -0.931  -3.347
H14   -1.206  0.395   -3.378
H15   0.501   0.735   -3.644
H16   0.355   -1.072  1.102
H17   -1.224  -0.321  1.106
H18   1.415   1.116   0.550
H19   -0.174  1.884   0.564
H20   2.054   2.474   2.432
H21   0.439   3.217   2.444
H22   1.039   2.369   3.888